# Electron affinities of radicals (calculated, isolated molecules, 298.15 K, from a machine-learned potential, ±2 kJ/mol)

radical: anion; electron affinity (kJ/mol)
- CSCOC(=O)[CH]c1ccccc1: CSCOC(=O)[CH-]c1ccccc1; 211.7